Enthalpies of homolysis, calculated (gas phase, 298.15 K, some bonds left out, ±2 kJ/mol)

**CCC1CCCC(C(F)(F)F)N1**

bond: radicals formed; enthalpy of homolysis (kJ/mol)
C-F: CCC1CCCC([C](F)F)N1 + [F]; 536
C-H: CCC1CC[CH]C(C(F)(F)F)N1 + [H]; 424
C-H: CCC1[CH]CCC(C(F)(F)F)N1 + [H]; 423
C-H: [CH2]CC1CCCC(C(F)(F)F)N1 + [H]; 422
C-H: CCC1C[CH]CC(C(F)(F)F)N1 + [H]; 417
C-H: C[CH]C1CCCC(C(F)(F)F)N1 + [H]; 415
N-H: CCC1CCCC(C(F)(F)F)[N]1 + [H]; 400
C-C: CCC1CCC[CH]N1 + F[C](F)F; 391
C-H: CC[C]1CCCC(C(F)(F)F)N1 + [H]; 385
C-H: CCC1CCC[C](C(F)(F)F)N1 + [H]; 378
C-C: [CH3] + [CH2]C1CCCC(C(F)(F)F)N1; 377
C-C: [CH2]C + FC(F)(F)C1CCC[CH]N1; 348

**CCC1CCCC(C(N)=O)N1**

N-H: CCC1CCCC(C([NH])=O)N1 + [H]; 476
C-N: CCC1CCCC([C]=O)N1 + [NH2]; 422
C-H: [CH2]CC1CCCC(C(N)=O)N1 + [H]; 421
C-H: CCC1[CH]CCC(C(N)=O)N1 + [H]; 420
C-H: CCC1CC[CH]C(C(N)=O)N1 + [H]; 420
C-H: CCC1C[CH]CC(C(N)=O)N1 + [H]; 415
C-H: C[CH]C1CCCC(C(N)=O)N1 + [H]; 414
N-H: CCC1CCCC(C(N)=O)[N]1 + [H]; 391
C-H: CC[C]1CCCC(C(N)=O)N1 + [H]; 386
C-C: [CH3] + [CH2]C1CCCC(C(N)=O)N1; 376
C-C: [CH2]C + NC(=O)C1CCC[CH]N1; 349
C-C: CCC1CCC[CH]N1 + N[C]=O; 343

**CCC1CCCC(C)N1**

C-H: [CH2]C1CCCC(CC)N1 + [H]; 428
C-H: CCC1CC[CH]C(C)N1 + [H]; 421
C-H: [CH2]CC1CCCC(C)N1 + [H]; 421
C-H: CCC1[CH]CCC(C)N1 + [H]; 421
C-H: CCC1C[CH]CC(C)N1 + [H]; 414
C-H: C[CH]C1CCCC(C)N1 + [H]; 414
N-H: CCC1CCCC(C)[N]1 + [H]; 397
C-H: CC[C]1CCCC(C)N1 + [H]; 382
C-H: CCC1CCC[C](C)N1 + [H]; 382
C-C: [CH3] + [CH2]C1CCCC(C)N1; 376
C-C: CCC1CCC[CH]N1 + [CH3]; 351
C-C: [CH2]C + CC1CCC[CH]N1; 345

**CCC1CCCC(O)N1**

O-H: CCC1CCCC([O])N1 + [H]; 444
C-H: CCC1CC[CH]C(O)N1 + [H]; 422
C-H: [CH2]CC1CCCC(O)N1 + [H]; 422
C-H: CCC1[CH]CCC(O)N1 + [H]; 421
C-H: CCC1C[CH]CC(O)N1 + [H]; 415
C-H: C[CH]C1CCCC(O)N1 + [H]; 415
N-H: CCC1CCCC(O)[N]1 + [H]; 397
C-O: CCC1CCC[CH]N1 + [OH]; 392
C-H: CCC1CCC[C](O)N1 + [H]; 391
C-H: CC[C]1CCCC(O)N1 + [H]; 383
C-C: [CH3] + [CH2]C1CCCC(O)N1; 379
C-C: [CH2]C + OC1CCC[CH]N1; 346

**CCC1CCCC(S)N1**

C-H: [CH2]CC1CCCC(S)N1 + [H]; 421
C-H: CCC1[CH]CCC(S)N1 + [H]; 421
C-H: C[CH]C1CCCC(S)N1 + [H]; 417
C-H: CCC1C[CH]CC(S)N1 + [H]; 414
C-H: CCC1CC[CH]C(S)N1 + [H]; 412
N-H: CCC1CCCC(S)[N]1 + [H]; 405
C-H: CC[C]1CCCC(S)N1 + [H]; 384
C-C: [CH3] + [CH2]C1CCCC(S)N1; 376
C-H: CCC1CCC[C](S)N1 + [H]; 370
S-H: CCC1CCCC([S])N1 + [H]; 365
C-C: [CH2]C + SC1CCC[CH]N1; 347
C-S: CCC1CCC[CH]N1 + [SH]; 291

**CCC1CCCC([N+](=O)[O-])N1**

C-H: C[CH]C1CCCC([N+](=O)[O-])N1 + [H]; 416
C-H: [CH2]CC1CCCC([N+](=O)[O-])N1 + [H]; 410
C-H: CCC1[CH]CCC([N+](=O)[O-])N1 + [H]; 407
C-H: CCC1CC[CH]C([N+](=O)[O-])N1 + [H]; 404
C-H: CCC1C[CH]CC([N+](=O)[O-])N1 + [H]; 402
N-H: CCC1CCCC([N+](=O)[O-])[N]1 + [H]; 402
C-H: CC[C]1CCCC([N+](=O)[O-])N1 + [H]; 385
C-C: [CH3] + [CH2]C1CCCC([N+](=O)[O-])N1; 363
C-C: [CH2]C + O=[N+]([O-])C1CCC[CH]N1; 339
C-N: CCC1CCC[CH]N1 + O=[N+][O-]; 236

**CN(C)C1CCCC(Br)N1**

N-H: CN(C)C1CCCC(Br)[N]1 + [H]; 424
C-H: CN(C)C1[CH]CCC(Br)N1 + [H]; 419
C-H: CN(C)C1C[CH]CC(Br)N1 + [H]; 417
C-H: CN(C)C1CCC[C](Br)N1 + [H]; 404
C-H: CN(C)[C]1CCCC(Br)N1 + [H]; 386
C-H: [CH2]N(C)C1CCCC(Br)N1 + [H]; 385
C-N: [CH3] + C[N]C1CCCC(Br)N1; 329
C-N: C[N]C + BrC1CCC[CH]N1; 319
C-Br: CN(C)C1CCC[CH]N1 + [Br]; 294

**CN(C)C1CCCC(C#N)N1**

C-C: CN(C)C1CCC[CH]N1 + [C]#N; 472
C-H: CN(C)C1CC[CH]C(C#N)N1 + [H]; 425
C-H: CN(C)C1[CH]CCC(C#N)N1 + [H]; 421
C-H: CN(C)C1C[CH]CC(C#N)N1 + [H]; 416
N-H: CN(C)C1CCCC(C#N)[N]1 + [H]; 407
C-H: [CH2]N(C)C1CCCC(C#N)N1 + [H]; 393
C-H: CN(C)[C]1CCCC(C#N)N1 + [H]; 387
C-H: CN(C)C1CCC[C](C#N)N1 + [H]; 347
C-N: [CH3] + C[N]C1CCCC(C#N)N1; 330
C-N: C[N]C + N#CC1CCC[CH]N1; 318